Effects of one substituent, computed (isolated molecules, 298.15 K, from a machine-learned potential, ±0.5 kcal/mol)

Bond dissociation enthalpy

substituent: molecule, product, bond dissociation enthalpy (kcal/mol)
bromo: CC(CBr)CN(C)C, C[C](CBr)CN(C)C + [H], 92.6
tert-butyl: CC(CN(C)C)CC(C)(C)C, C[C](CN(C)C)CC(C)(C)C + [H], 94.5
methylthio: CSCC(C)CN(C)C, CSC[C](C)CN(C)C + [H], 94.8
methylsulfonyl: CC(CN(C)C)CS(C)(=O)=O, C[C](CN(C)C)CS(C)(=O)=O + [H], 94.8
chloro: CC(CCl)CN(C)C, C[C](CCl)CN(C)C + [H], 94.9
benzyl: CC(CCc1ccccc1)CN(C)C, C[C](CCc1ccccc1)CN(C)C + [H], 94.9
carboxy: CC(CC(=O)O)CN(C)C, C[C](CC(=O)O)CN(C)C + [H], 95.1
mercapto: CC(CS)CN(C)C, C[C](CS)CN(C)C + [H], 95.2
hydroxymethyl: CC(CCO)CN(C)C, C[C](CCO)CN(C)C + [H], 95.3
aminomethyl: CC(CCN)CN(C)C, C[C](CCN)CN(C)C + [H], 95.6
carbamoyl: CC(CC(N)=O)CN(C)C, C[C](CC(N)=O)CN(C)C + [H], 95.7
dimethylamino: CC(CN(C)C)CN(C)C, C[C](CN(C)C)CN(C)C + [H], 95.8
cyclopropyl: CC(CC1CC1)CN(C)C, C[C](CC1CC1)CN(C)C + [H], 95.9
isopropyl: CC(C)CC(C)CN(C)C, C[C](CC(C)C)CN(C)C + [H], 95.9
phenyl: CC(Cc1ccccc1)CN(C)C, C[C](Cc1ccccc1)CN(C)C + [H], 96.1
trifluoromethyl: CC(CN(C)C)CC(F)(F)F, C[C](CN(C)C)CC(F)(F)F + [H], 96.2
ethyl: CCCC(C)CN(C)C, CCC[C](C)CN(C)C + [H], 96.2
formyl: CC(CC=O)CN(C)C, C[C](CC=O)CN(C)C + [H], 96.3
H: CC(C)CN(C)C, C[C](C)CN(C)C + [H], 96.3
vinyl: C=CCC(C)CN(C)C, C=CC[C](C)CN(C)C + [H], 96.5
methyl: CCC(C)CN(C)C, CC[C](C)CN(C)C + [H], 96.6
nitro: CC(CN(C)C)C[N+](=O)[O-], C[C](CN(C)C)C[N+](=O)[O-] + [H], 96.6
acetamido: CC(=O)NCC(C)CN(C)C, C[C](CNC(C)=O)CN(C)C + [H], 97.2
acetyl: CC(=O)CC(C)CN(C)C, C[C](CC(C)=O)CN(C)C + [H], 97.2
fluoro: CC(CF)CN(C)C, C[C](CF)CN(C)C + [H], 97.2
methoxycarbonyl: COC(=O)CC(C)CN(C)C, COC(=O)C[C](C)CN(C)C + [H], 97.5
ethynyl: C#CCC(C)CN(C)C, C#CC[C](C)CN(C)C + [H], 97.5
methoxy: COCC(C)CN(C)C, COC[C](C)CN(C)C + [H], 97.6
amino: CC(CN)CN(C)C, C[C](CN)CN(C)C + [H], 97.7
acetoxy: CC(=O)OCC(C)CN(C)C, C[C](COC(C)=O)CN(C)C + [H], 97.7
cyano: CC(CC#N)CN(C)C, C[C](CC#N)CN(C)C + [H], 97.9
hydroxy: CC(CO)CN(C)C, C[C](CO)CN(C)C + [H], 98.0

Deprotonation enthalpy

substituent: molecule, product, deprotonation enthalpy (kcal/mol)
methylsulfonyl: CS(=O)(=O)CCOO, CS(=O)(=O)CCO[O-], 350.3
2-hydroxyethyl: OCCCCOO, [O-]OCCCCO, 352.0
hydroxymethyl: OCCCOO, [O-]OCCCO, 352.0
acetamido: CC(=O)NCCOO, CC(=O)NCCO[O-], 353.1
4-nitrophenyl: O=[N+]([O-])c1ccc(CCOO)cc1, O=[N+]([O-])c1ccc(CCO[O-])cc1, 353.6
cyano: N#CCCOO, N#CCCO[O-], 356.0
nitro: O=[N+]([O-])CCOO, O=[N+]([O-])CCO[O-], 356.2
4-(trifluoromethyl)phenyl: OOCCc1ccc(C(F)(F)F)cc1, [O-]OCCc1ccc(C(F)(F)F)cc1, 356.5
phenoxy: OOCCOc1ccccc1, [O-]OCCOc1ccccc1, 357.5
4-chlorophenyl: OOCCc1ccc(Cl)cc1, [O-]OCCc1ccc(Cl)cc1, 358.6
methylsulfinyl: CS(=O)CCOO, CS(=O)CCO[O-], 358.9
acetyl: CC(=O)CCOO, CC(=O)CCO[O-], 359.7
trifluoromethoxy: OOCCOC(F)(F)F, [O-]OCCOC(F)(F)F, 359.7
trifluoromethyl: OOCCC(F)(F)F, [O-]OCCC(F)(F)F, 360.4
formyl: O=CCCOO, O=CCCO[O-], 360.5
bromo: OOCCBr, [O-]OCCBr, 360.9
2-thienyl: OOCCc1cccs1, [O-]OCCc1cccs1, 362.2
phenyl: OOCCc1ccccc1, [O-]OCCc1ccccc1, 362.5
4-methoxyphenyl: COc1ccc(CCOO)cc1, COc1ccc(CCO[O-])cc1, 362.6
chloromethyl: OOCCCCl, [O-]OCCCCl, 362.8
4-methylphenyl: Cc1ccc(CCOO)cc1, Cc1ccc(CCO[O-])cc1, 363.0
2-oxopropyl: CC(=O)CCCOO, CC(=O)CCCO[O-], 363.4
fluoromethyl: OOCCCF, [O-]OCCCF, 363.7
4-aminophenyl: Nc1ccc(CCOO)cc1, Nc1ccc(CCO[O-])cc1, 363.9
trimethylsilyl: C[Si](C)(C)CCOO, C[Si](C)(C)CCO[O-], 364.2
carboxymethyl: O=C(O)CCCOO, O=C(O)CCCO[O-], 364.3
fluoro: OOCCF, [O-]OCCF, 364.4
oxiranyl: OOCCC1CO1, [O-]OCCC1CO1, 365.4
benzyl: OOCCCc1ccccc1, [O-]OCCCc1ccccc1, 365.5
amino: NCCOO, NCCO[O-], 366.5
tert-butyl: CC(C)(C)CCOO, CC(C)(C)CCO[O-], 366.9
cyclopropyl: OOCCC1CC1, [O-]OCCC1CC1, 367.3
cyclobutyl: OOCCC1CCC1, [O-]OCCC1CCC1, 367.4
isopropenyl: C=C(C)CCOO, C=C(C)CCO[O-], 368.2
isopropyl: CC(C)CCOO, CC(C)CCO[O-], 368.2
acetoxy: CC(=O)OCCOO, CC(=O)OCCO[O-], 368.3
methyl: CCCOO, CCCO[O-], 370.0
methoxymethyl: COCCCOO, COCCCO[O-], 370.0
aminomethyl: NCCCOO, NCCCO[O-], 370.8
H: CCOO, CCO[O-], 371.4

Proton affinity

substituent: molecule, product, proton affinity (kcal/mol)
cyano: N#CCC(N)CC1CC1, N#CCC([NH3+])CC1CC1, 217.1
trifluoromethyl: NC(CC1CC1)CC(F)(F)F, [NH3+]C(CC1CC1)CC(F)(F)F, 219.7
nitro: NC(CC1CC1)C[N+](=O)[O-], [NH3+]C(CC1CC1)C[N+](=O)[O-], 220.0
fluoro: NC(CF)CC1CC1, [NH3+]C(CF)CC1CC1, 221.6
chloro: NC(CCl)CC1CC1, [NH3+]C(CCl)CC1CC1, 221.8
bromo: NC(CBr)CC1CC1, [NH3+]C(CBr)CC1CC1, 222.5
mercapto: NC(CS)CC1CC1, [NH3+]C(CS)CC1CC1, 224.0
H: CC(N)CC1CC1, CC([NH3+])CC1CC1, 225.2
ethynyl: C#CCC(N)CC1CC1, C#CCC([NH3+])CC1CC1, 225.5
methyl: CCC(N)CC1CC1, CCC([NH3+])CC1CC1, 226.5
methylsulfonyl: CS(=O)(=O)CC(N)CC1CC1, CS(=O)(=O)CC([NH3+])CC1CC1, 226.5
methylthio: CSCC(N)CC1CC1, CSCC([NH3+])CC1CC1, 226.7
ethyl: CCCC(N)CC1CC1, CCCC([NH3+])CC1CC1, 227.2
hydroxy: NC(CO)CC1CC1, [NH3+]C(CO)CC1CC1, 227.3
formyl: NC(CC=O)CC1CC1, [NH3+]C(CC=O)CC1CC1, 227.4
isopropyl: CC(C)CC(N)CC1CC1, CC(C)CC([NH3+])CC1CC1, 227.8
carboxy: NC(CC(=O)O)CC1CC1, [NH3+]C(CC(=O)O)CC1CC1, 228.0
vinyl: C=CCC(N)CC1CC1, C=CCC([NH3+])CC1CC1, 228.2
cyclopropyl: NC(CC1CC1)CC1CC1, [NH3+]C(CC1CC1)CC1CC1, 229.0
phenyl: NC(Cc1ccccc1)CC1CC1, [NH3+]C(Cc1ccccc1)CC1CC1, 229.1
tert-butyl: CC(C)(C)CC(N)CC1CC1, CC(C)(C)CC([NH3+])CC1CC1, 229.1
methoxy: COCC(N)CC1CC1, COCC([NH3+])CC1CC1, 229.6
acetoxy: CC(=O)OCC(N)CC1CC1, CC(=O)OCC([NH3+])CC1CC1, 230.5
acetyl: CC(=O)CC(N)CC1CC1, CC(=O)CC([NH3+])CC1CC1, 231.2
hydroxymethyl: NC(CCO)CC1CC1, [NH3+]C(CCO)CC1CC1, 231.7
methoxycarbonyl: COC(=O)CC(N)CC1CC1, COC(=O)CC([NH3+])CC1CC1, 231.8
amino: NCC(N)CC1CC1, NCC([NH3+])CC1CC1, 232.3
benzyl: NC(CCc1ccccc1)CC1CC1, [NH3+]C(CCc1ccccc1)CC1CC1, 232.9
dimethylamino: CN(C)CC(N)CC1CC1, CN(C)CC([NH3+])CC1CC1, 234.0
carbamoyl: NC(=O)CC(N)CC1CC1, NC(=O)CC([NH3+])CC1CC1, 234.5
acetamido: CC(=O)NCC(N)CC1CC1, CC(=O)NCC([NH3+])CC1CC1, 237.2
aminomethyl: NCCC(N)CC1CC1, NCCC([NH3+])CC1CC1, 239.6